## Conformers of NC(=O)CN(C[N+](=O)[O-])[C@H]1CCC[C@@H](/C=N/O)[C@H](Cl)N1, calculated (isolated molecules, atoms numbered as in the SMILES, hydrogens last, ±0.4 kJ/mol)

conformer	shape	ΔE (kJ/mol)
1	H21-N1-C2-O3 -1°; N1-C2-C4-N5 18°; C2-C4-N5-C6 -110°; C4-N5-C6-N7 111°; N5-C6-N7-O8 1°; hydrogen bond N1-H···O8 2.01 Å	0.00
2	H21-N1-C2-O3 -1°; N1-C2-C4-N5 -148°; C2-C4-N5-C6 -77°; C4-N5-C6-N7 -73°; N5-C6-N7-O8 179°	3.56
3	H21-N1-C2-O3 -7°; N1-C2-C4-N5 -167°; C2-C4-N5-C6 57°; C4-N5-C6-N7 66°; N5-C6-N7-O8 -82°; hydrogen bond N20-H···O9 2.25 Å	11.64
4	H21-N1-C2-O3 -164°; N1-C2-C4-N5 -19°; C2-C4-N5-C6 110°; C4-N5-C6-N7 75°; N5-C6-N7-O8 166°; hydrogen bond O17-H···O3 1.93 Å; hydrogen bond N20-H···N16 1.99 Å	18.46
5	H21-N1-C2-O3 -178°; N1-C2-C4-N5 -18°; C2-C4-N5-C6 -75°; C4-N5-C6-N7 136°; N5-C6-N7-O8 162°; hydrogen bond N1-H···O9 2.21 Å	21.24